Reaction enthalpies from bond strengths, calculated (isolated molecules, 298.15 K, bond dissociation enthalpies in kJ/mol, from a machine-learned potential, ±2 kJ/mol):

C=CCC(N)(C#N)B(O)O + methane, C -> acetonitrile, CC#N + C=CCC(N)B(O)O: ΔH 10.6 kJ/mol
  broken: C-C in C=CCC(N)(C#N)B(O)O 427.0, C-H in methane, C 438.0
  formed: C-C in acetonitrile, CC#N 511.7, C-H in C=CCC(N)B(O)O 342.7